**Geometry, calculated (isolated molecules, Å, at the energy minimum)**

39
C9H16ClN9O2S2
H -1.132 2.166 0.758
N -2.365 -2.214 0.081
C 0.024 -1.617 0.121
H -0.757 -0.723 -1.678
S -1.615 0.038 1.613
H 1.724 3.047 -1.109
N 0.340 -2.902 -0.481
O -2.614 2.681 -1.487
H 0.898 -4.667 0.222
H -4.486 2.503 0.087
H -0.537 1.544 -2.537
H 2.447 -0.198 -0.194
C 0.075 -0.572 -0.986
N 5.094 1.114 2.374
N 3.215 2.195 2.009
H -4.336 0.945 0.746
N 3.216 1.053 1.276
N 4.329 2.216 2.647
C 0.154 1.776 -1.737
Cl 4.819 -1.053 0.832
N -3.868 1.765 0.392
H -3.164 -2.426 0.661
H -1.183 -2.224 1.767
N 0.271 -3.931 0.512
N 1.074 1.271 0.439
C 0.028 0.889 -0.515
H -0.668 -4.317 0.545
O -3.020 0.243 -1.453
H 1.052 3.330 -2.808
C 4.386 0.422 1.527
C 2.167 0.654 0.421
H 0.983 -0.729 -1.571
H -2.681 -1.583 -0.645
H 0.791 -1.424 0.870
C -1.314 -1.620 0.869
S -2.742 1.465 -0.752
C 1.031 2.765 -1.888
H -0.357 -3.084 -1.197
C -1.279 1.202 0.269

Structure: C=C[C@]1(/N=C/n2nnnc2Cl)C[C@H](NN)[C@H](N)S[C@@H]1S(N)(=O)=O

39
C9H16ClN9O2S2
S 1.882 1.325 0.502
H -3.999 1.930 -0.185
N 3.507 1.255 -2.075
N 0.224 -1.182 0.820
H 0.603 3.697 0.998
H -2.043 2.786 1.021
H -0.746 -3.050 -2.985
H -1.002 0.444 -1.854
H -0.854 -2.946 0.388
Cl 0.974 -0.910 3.823
H -1.685 -1.561 -2.430
C 0.214 -1.874 -1.544
C -0.799 -2.175 -2.354
N -0.369 -3.086 4.548
N -3.080 2.079 -0.576
N -0.461 -2.716 2.410
C -0.820 1.625 -0.078
H -0.090 0.996 1.845
H 0.679 3.068 2.506
N -1.102 -4.052 3.925
C 0.270 -0.710 -0.581
H 2.426 -0.777 -0.471
O 1.089 1.522 -2.730
H -1.802 -0.232 -0.447
C -0.895 0.265 -0.789
H 4.180 0.948 -2.761
N -1.164 -3.849 2.661
N -2.132 1.928 0.487
H -0.514 2.378 -0.817
C 0.177 1.706 1.066
H 1.081 -2.525 -1.519
C -0.365 -2.262 1.077
H -3.053 3.020 -0.956
C 0.015 -2.274 3.598
H 3.446 2.257 -1.978
S 2.054 0.543 -2.340
C 1.657 -0.031 -0.678
O 2.323 -0.597 -3.159
N 0.171 3.037 1.633

Structure: C=C[C@]1(/N=C/n2nnnc2Cl)C[C@@H](NN)[C@H](N)S[C@@H]1S(N)(=O)=O

39
C9H16ClN9O2S2
H 2.450 0.281 -1.083
C -0.156 -1.657 -1.666
C 1.511 0.821 -1.164
N -3.269 1.783 0.518
N 2.942 2.889 4.344
N 1.965 1.795 2.815
N -2.585 -1.958 -0.989
N 0.872 0.554 1.206
C -0.889 1.036 -0.382
H 2.137 2.195 0.794
N 1.341 -3.491 -1.823
H 1.347 -1.626 -0.154
S -1.832 0.505 -1.833
H -0.292 -1.575 0.481
N -0.036 -3.111 -1.782
C 0.355 -1.204 -0.314
H 0.413 -1.152 -2.459
O -1.393 2.001 2.051
C 1.649 1.504 1.477
C 1.561 1.304 4.013
H 2.261 2.070 -2.668
H -0.500 -3.400 -2.638
H -3.649 2.412 1.210
C 1.416 1.813 -2.046
N 2.839 2.802 3.070
Cl 0.477 0.042 4.239
H -1.904 -1.526 -2.893
C 0.470 0.320 -0.190
H 1.694 -3.483 -2.774
S -1.924 1.063 1.113
C -1.632 -1.296 -1.858
H -3.943 1.134 0.137
H -2.374 -2.950 -0.971
H -0.713 2.101 -0.543
O -2.192 -0.288 1.503
H 0.508 2.378 -2.202
H 1.411 -4.434 -1.469
N 2.157 1.967 4.970
H -2.490 -1.621 -0.038

Structure: C=C[C@]1(/N=C/n2nnnc2Cl)C[C@@H](NN)[C@@H](N)S[C@H]1S(N)(=O)=O

48
C16H27N3OS
C -1.812 -0.036 3.854
H 3.264 1.986 -0.794
C 4.287 0.598 -3.227
H -2.939 -0.366 -2.149
H -0.114 0.411 2.602
H -0.706 1.786 3.537
C -2.182 -0.668 0.559
H -3.259 -0.471 0.482
N 1.214 0.595 -1.607
H -2.879 -1.887 3.713
H 1.756 -1.951 -1.189
H 4.662 0.469 -4.232
C 2.598 0.032 -1.447
H -0.686 -1.712 -0.568
C -1.925 -0.755 -2.044
C -1.969 -1.560 1.787
O -1.769 1.379 1.859
N -1.231 1.618 -1.734
C 3.312 0.949 -0.465
C -1.961 1.637 -0.474
H -1.102 -0.557 4.501
H -0.939 0.508 -3.452
H 2.687 -0.730 -3.492
C -1.738 -1.435 -0.687
C -0.941 0.364 -2.365
H -2.472 0.538 4.507
H -0.408 0.550 0.559
C 3.208 -0.063 -2.814
C 2.618 0.764 0.878
H -1.796 -1.513 -2.818
H 1.698 1.346 0.921
H -2.387 -2.540 1.546
H 3.254 1.041 1.715
C 2.545 -1.335 -0.764
H -2.297 -2.373 -0.709
H 4.824 1.282 -2.584
C -1.493 0.694 0.641
H -3.594 -0.590 2.785
H -0.898 -1.719 1.947
H -1.883 2.650 -0.084
H -3.020 1.458 -0.668
H -0.370 2.140 -1.641
S 2.210 -1.012 0.997
H 4.357 0.647 -0.390
N 0.432 -0.191 -2.144
C -2.641 -1.046 3.061
H 3.503 -1.840 -0.874
C -1.018 0.909 2.967

Structure: C=C[C@]1(/N=N/[C@H]2CC[C@H]3CCCCO[C@@H]3CN2)CCSC1

52
C18H30N2O2
O 3.619 0.864 -3.591
H -1.874 -4.273 1.940
C -1.642 -2.265 1.376
C -1.228 -3.407 1.923
H 2.844 -0.115 -0.488
H -1.052 1.109 1.435
H -4.664 1.440 2.304
H -0.258 -1.780 3.944
H 0.746 1.629 -5.162
H -2.392 -0.680 3.479
C -1.655 0.231 1.683
H -3.377 1.338 4.310
H 4.461 1.313 -1.790
H -3.095 0.772 0.118
H 1.735 -1.954 -1.750
C -2.764 1.443 3.417
C -0.842 -0.991 1.234
C 1.279 1.017 -4.430
H 2.626 2.626 -3.976
C -1.856 0.236 3.199
C 0.488 1.035 -3.117
C 0.458 -0.986 2.057
H -0.251 -3.515 2.372
C 1.904 -0.990 -2.236
H -0.167 -0.950 -2.674
H 2.774 1.794 -1.942
C -3.066 0.467 1.163
H 3.921 -0.992 -1.567
C 2.686 1.599 -4.355
H -0.653 -1.765 -0.728
H -2.141 2.329 3.555
H 1.323 0.009 -4.850
H -0.567 1.202 -3.343
H 1.180 -0.784 4.079
H 3.107 1.640 -5.360
H 1.044 -1.880 1.830
C 0.156 0.079 -0.829
H 2.197 -1.212 -3.263
C 0.559 -0.241 -2.265
H -2.634 -2.234 0.938
H -3.674 -0.434 1.265
C 0.220 -0.874 3.569
C 3.489 1.008 -2.183
O 0.477 1.125 -0.284
H -3.464 2.544 1.670
C 3.072 -0.305 -1.539
N -0.529 -0.915 -0.205
H -0.135 1.120 3.767
H 0.795 1.884 -2.509
N -0.623 0.253 3.966
H 1.039 -0.125 1.725
C -3.599 1.561 2.117

Structure: C=C[C@]1(NC(=O)C2CCCOCCC2)CCN[C@H]2CCC[C@@H]21

52
C18H30N2O2
H 1.158 -5.552 -0.105
N 0.853 -2.370 2.346
H -1.366 1.208 1.244
H -3.127 2.770 1.806
C -3.043 3.521 -2.050
C 1.690 -0.951 -0.039
C -1.324 2.208 0.801
C 1.264 -4.707 0.574
C -0.109 -4.139 0.978
H 2.918 -3.290 0.501
H -0.700 2.813 1.462
H 3.151 -1.348 1.484
H -3.414 4.173 -2.843
C -1.473 1.491 -1.680
C 1.050 -2.349 -0.076
C 2.689 -0.840 -1.165
H 0.441 -2.407 -0.987
H -3.399 2.089 0.227
O 1.731 1.939 -0.049
H -2.573 2.000 -3.458
C 0.694 1.349 -0.300
H 1.798 -5.060 1.452
C 3.975 -0.521 -1.056
H -0.302 -0.404 -0.534
H -3.909 3.009 -1.618
N 0.591 -0.009 -0.299
O -2.410 4.341 -1.082
H 2.361 -3.763 -1.089
H -1.244 3.086 -3.090
H 2.632 0.340 1.394
H -0.847 -4.313 0.192
H 2.272 -1.048 -2.147
H -0.811 -2.068 1.051
H -2.294 4.867 0.843
H -0.497 -4.579 1.897
H 4.427 -0.282 -0.105
H 1.747 -0.828 3.415
H -0.856 0.821 -2.283
H -0.292 3.095 -0.866
C 0.127 -2.641 1.114
C -2.065 2.522 -2.642
H -2.273 0.872 -1.258
C 1.283 -0.979 2.442
C -0.607 2.101 -0.561
C -2.743 2.763 0.782
C 2.030 -3.533 -0.078
H 0.441 -0.276 2.362
H 4.607 -0.472 -1.931
C -2.884 4.175 0.241
C 2.292 -0.692 1.345
H -3.934 4.485 0.303
H 0.273 -2.616 3.138

Structure: C=C[C@]1(NC(=O)C2CCCOCCC2)CCN[C@@H]2CCC[C@@H]21